## Geometry and vibrations (computed, gas phase, Å, at the energy minimum)

### CN(C)[C@@H](SC1CC1)[C@H](N)N(N)[C@@]1(C(=O)O)NCN[C@@]1(C#N)NO, C12H24N8O3S

48
C12H24N8O3S
C -0.663 0.043 3.095
N -0.943 -0.346 1.721
C -2.096 -1.228 1.667
C -1.046 0.752 0.792
S -2.251 2.045 1.361
C -2.990 2.472 -0.196
C -4.471 2.723 -0.205
C -3.918 1.490 -0.859
C 0.360 1.293 0.455
N 0.296 2.649 -0.061
N 1.077 0.542 -0.593
N 0.411 0.538 -1.856
C 1.535 -0.798 -0.290
C 2.216 -0.802 1.089
O 1.985 -1.610 1.946
O 3.142 0.160 1.205
N 0.492 -1.813 -0.362
C 0.993 -2.945 -1.129
N 1.806 -2.272 -2.124
C 2.584 -1.298 -1.379
C 3.745 -1.968 -0.726
N 4.614 -2.556 -0.239
N 3.118 -0.217 -2.175
O 3.874 -0.847 -3.225
H -1.525 0.524 3.574
H 0.181 0.728 3.137
H -0.398 -0.847 3.663
H -1.914 -2.089 2.310
H -3.017 -0.734 2.000
H -2.233 -1.580 0.644
H -1.498 0.374 -0.125
H -2.377 3.086 -0.840
H -4.833 3.521 -0.835
H -4.996 2.595 0.729
H -3.906 1.446 -1.938
H -4.078 0.548 -0.356
H 0.978 1.216 1.351
H -0.209 3.241 0.585
H 1.239 2.999 -0.165
H 0.061 1.484 -1.970
H -0.376 -0.108 -1.819
H 3.597 -0.000 2.043
H 0.210 -2.058 0.579
H 1.571 -3.645 -0.507
H 0.176 -3.483 -1.607
H 2.406 -2.894 -2.648
H 2.310 0.187 -2.646
H 4.762 -0.517 -3.067

Vibrational wavenumbers, cm⁻¹: 21, 35, 57, 63, 66, 84, 104, 113, 119, 128, 131, 151, 162, 165, 181, 197, 216, 224, 231, 238, 250, 262, 272, 305, 323, 336, 345, 350, 371, 379, 389, 400, 413, 430, 440, 453, 472, 486, 524, 534, 570, 589, 618, 650, 674, 681, 696, 726, 732, 789, 796, 804, 837, 865, 877, 898, 912, 922, 927, 936, 968, 1000, 1023, 1030, 1054, 1068, 1074, 1077, 1083, 1089, 1090, 1115, 1119, 1132, 1137, 1142, 1148, 1151, 1187, 1192, 1200, 1200, 1205, 1223, 1225, 1233, 1262, 1273, 1288, 1321, 1322, 1349, 1353, 1361, 1376, 1384, 1400, 1427, 1440, 1445, 1458, 1466, 1474, 1489, 1500, 1503, 1508, 1510, 1525, 1556, 1623, 1632, 1815, 2275, 2943, 2978, 2981, 3063, 3072, 3082, 3089, 3090, 3115, 3132, 3141, 3152, 3174, 3231, 3247, 3401, 3453, 3500, 3535, 3545, 3561, 3593, 3755, 3830
Zero-point energy: 10.854 eV
Entropy at 298.15 K (vibrations below 60 cm^-1 counted as 60): 702.8 J/(mol K)
Rotational constants (GHz): 0.424, 0.153, 0.140

### CN(C)[C@@H](c1nnon1)N(C)C#N, C6H10N6O

23
C6H10N6O
C -0.247 -0.330 -1.873
N 0.752 -0.316 -0.812
C 1.913 0.479 -1.176
C 0.244 0.035 0.491
C -0.464 1.361 0.548
N -1.713 1.622 0.011
N -1.948 2.839 0.188
O -0.852 3.402 0.843
N 0.067 2.432 1.053
N -0.662 -1.023 0.948
C -0.078 -2.368 0.983
C -1.402 -0.707 2.024
N -2.067 -0.432 2.936
H 0.177 -0.842 -2.734
H -1.130 -0.868 -1.539
H -0.552 0.676 -2.184
H 2.334 0.078 -2.096
H 2.667 0.412 -0.393
H 1.674 1.538 -1.340
H 1.110 0.118 1.157
H 0.796 -2.407 1.637
H 0.214 -2.646 -0.023
H -0.835 -3.054 1.352

Vibrational wavenumbers, cm⁻¹: 42, 55, 76, 98, 127, 142, 151, 208, 243, 256, 270, 309, 319, 372, 390, 453, 524, 544, 629, 668, 677, 761, 823, 877, 887, 951, 1042, 1051, 1072, 1084, 1091, 1129, 1156, 1186, 1194, 1250, 1288, 1320, 1333, 1358, 1406, 1449, 1455, 1460, 1477, 1492, 1494, 1506, 1511, 1523, 1527, 1581, 2278, 2974, 2993, 3017, 3030, 3086, 3094, 3134, 3134, 3146, 3181
Zero-point energy: 4.858 eV
Entropy at 298.15 K (vibrations below 60 cm^-1 counted as 60): 476.6 J/(mol K)
Rotational constants (GHz): 1.009, 0.808, 0.546

### CN(C)[C@]1(B(O)O)C[C@@H](O[C@@H](Br)c2nnsn2)C1, C8H14BBrN4O3S

32
C8H14BBrN4O3S
C 3.298 0.701 0.480
N 2.129 1.381 -0.047
C 1.808 2.540 0.770
C 0.975 0.489 -0.201
B 0.392 -0.093 1.171
O -0.701 0.505 1.721
O 0.958 -1.129 1.858
C 1.166 -0.606 -1.288
C -0.259 -0.312 -1.757
O -1.109 -1.198 -1.016
C -2.432 -0.882 -1.043
Br -3.258 -1.279 -2.818
C -3.169 -1.687 -0.031
N -4.279 -1.149 0.560
N -4.806 -1.976 1.404
S -3.904 -3.364 1.425
N -2.812 -2.901 0.331
C -0.149 1.071 -1.095
H 4.154 1.372 0.426
H 3.520 -0.177 -0.127
H 3.183 0.387 1.529
H 0.917 3.030 0.381
H 1.625 2.285 1.825
H 2.637 3.246 0.730
H -0.946 0.100 2.557
H 1.704 -1.523 1.407
H 1.364 -1.637 -0.997
H 1.896 -0.268 -2.022
H -0.507 -0.381 -2.815
H -2.643 0.176 -0.909
H 0.274 1.788 -1.798
H -1.028 1.491 -0.612

Vibrational wavenumbers, cm⁻¹: 15, 22, 34, 47, 63, 72, 90, 101, 156, 159, 182, 201, 265, 271, 280, 292, 327, 329, 358, 372, 383, 450, 485, 502, 516, 523, 555, 575, 608, 623, 636, 679, 738, 766, 770, 850, 856, 876, 899, 904, 956, 987, 1012, 1012, 1026, 1042, 1051, 1075, 1104, 1127, 1133, 1150, 1154, 1188, 1199, 1218, 1230, 1242, 1261, 1286, 1295, 1302, 1312, 1364, 1394, 1410, 1429, 1444, 1464, 1468, 1490, 1491, 1505, 1509, 1514, 1526, 2945, 2952, 3058, 3066, 3068, 3076, 3096, 3113, 3121, 3124, 3126, 3135, 3840, 3887
Zero-point energy: 6.621 eV
Entropy at 298.15 K (vibrations below 60 cm^-1 counted as 60): 592.8 J/(mol K)
Rotational constants (GHz): 0.452, 0.196, 0.154